Proton affinities (computed, isolated molecules, 298.15 K, ±0.5 kcal/mol)

**CC(=O)CC(=O)C(=O)Br**

ion formed	atom	proton affinity (kcal/mol)
CC(=[OH+])CC(=O)C(=O)Br	O	194.7

**CC(=O)CC(=O)C(=O)C1CC1**

ion formed	atom	proton affinity (kcal/mol)
CC(=O)CC(=O)C(=[OH+])C1CC1	O	208.5

**CC(=O)CC(=O)C(=O)CN**

ion formed	atom	proton affinity (kcal/mol)
CC(=O)CC(=O)C(=O)C[NH3+]	N	220.8
CC(=[OH+])CC(=O)C(=O)CN	O	202.7

**CC(=O)CC(=O)C(=O)O**

ion formed	atom	proton affinity (kcal/mol)
CC(=[OH+])CC(=O)C(=O)O	O	197.4
CC(=O)CC(=O)C(=O)[OH2+]	O	170.2

**CC(=O)CC(=O)C(=O)c1ccc(C)cc1**

ion formed	atom	proton affinity (kcal/mol)
CC(=O)CC(=O)C(=[OH+])c1ccc(C)cc1	O	213.8

**CC(=O)CC(=O)C=O**

ion formed	atom	proton affinity (kcal/mol)
CC(=[OH+])CC(=O)C=O	O	197.7

**CC(=O)NC(=O)C(=O)C(=O)O**

ion formed	atom	proton affinity (kcal/mol)
CC(=[OH+])NC(=O)C(=O)C(=O)O	O	200.1
CC(=O)NC(=[OH+])C(=O)C(=O)O	O	195.7
CC(=O)NC(=O)C(=O)C(O)=[OH+]	O	188.7

**CC(=O)NC(=O)C(=O)Cl**

ion formed	atom	proton affinity (kcal/mol)
CC(=[OH+])NC(=O)C(=O)Cl	O	197.5